Conformers of CC[C@@H]1CC[C@@H](C(C)(C)C)C[C@@H]1OC (calculated, isolated molecules, atoms numbered as in the SMILES, hydrogens last, machine-learned potential, ±0.1 kcal/mol)

conformer: shape, energy above the lowest (kcal/mol)
1: C1-C2-C3-C4 -180°; C5-C6-C7-C8 65°; C11-C12-O13-C14 69°; C2 on C3 equatorial; C7 on C6 equatorial; O13 on C12 axial, 0.00
2: C1-C2-C3-C4 -67°; C5-C6-C7-C8 -57°; C11-C12-O13-C14 66°; C2 on C3 equatorial; C7 on C6 equatorial; O13 on C12 axial, 0.38
3: C1-C2-C3-C4 46°; C5-C6-C7-C8 -173°; C11-C12-O13-C14 66°; C2 on C3 equatorial; C7 on C6 equatorial; O13 on C12 axial, 2.13
4: C1-C2-C3-C4 -65°; C5-C6-C7-C8 49°; C11-C12-O13-C14 172°; C2 on C3 axial; C7 on C6 axial; O13 on C12 equatorial, 6.29
5: C1-C2-C3-C4 -173°; C5-C6-C7-C8 -62°; C11-C12-O13-C14 -50°; C2 on C3 equatorial; C7 on C6 equatorial; O13 on C12 axial, 6.30